Enthalpies of isomers, computed (gas phase, 298.15 K):

C8H13N3O (±0.5 kcal/mol)

{"isomer": "CCOc1cncnc1CCN", "enthalpy_above_the_lowest_of_these_kcal_per_mol": 17.9}
{"isomer": "CN[C@@]1(C#N)CC[C@@H](C(N)=O)C1", "enthalpy_above_the_lowest_of_these_kcal_per_mol": 0.0}
{"isomer": "CC(C)(CC=O)Cc1c[nH]nn1", "enthalpy_above_the_lowest_of_these_kcal_per_mol": 29.2}

C10H11NO2S (±0.6 kcal/mol)

{"isomer": "CS(=O)(=O)C=C=Cc1ccc(N)cc1", "enthalpy_above_the_lowest_of_these_kcal_per_mol": 29.0}
{"isomer": "CS/C(C)=C\\c1ccc([N+](=O)[O-])cc1", "enthalpy_above_the_lowest_of_these_kcal_per_mol": 59.0}
{"isomer": "CS(=O)(=O)/C=C/C=C/c1ccncc1", "enthalpy_above_the_lowest_of_these_kcal_per_mol": 20.9}
{"isomer": "CS/C=C(\\C)c1ccc([N+](=O)[O-])cc1", "enthalpy_above_the_lowest_of_these_kcal_per_mol": 57.9}
{"isomer": "CS/C=C/C(=O)OCc1ccncc1", "enthalpy_above_the_lowest_of_these_kcal_per_mol": 1.4}
{"isomer": "CS(=O)(=O)CC=C=Cc1ccncc1", "enthalpy_above_the_lowest_of_these_kcal_per_mol": 33.5}
{"isomer": "C[S@@](=O)CC(=O)/C=C/c1ccncc1", "enthalpy_above_the_lowest_of_these_kcal_per_mol": 21.2}
{"isomer": "N#CCCC(=O)C[C@@H](O)c1cccs1", "enthalpy_above_the_lowest_of_these_kcal_per_mol": 0.0}

C17H23NO2 (±0.9 kcal/mol)

{"isomer": "C=C[C@@]1(Oc2ccccc2CC2CCCC2)COCN1", "enthalpy_above_the_lowest_of_these_kcal_per_mol": 44.9}
{"isomer": "O=C(Cc1ccccc1)N1CC[C@@H]2COCCCC[C@H]21", "enthalpy_above_the_lowest_of_these_kcal_per_mol": 14.4}
{"isomer": "O=C(Oc1ccccc1)[C@@H]1CCC[C@@H]2NCC[C@H]2CC1", "enthalpy_above_the_lowest_of_these_kcal_per_mol": 14.1}
{"isomer": "O=C(NCOc1ccccc1)[C@@H]1CC[C@@H]2CCC[C@H]2C1", "enthalpy_above_the_lowest_of_these_kcal_per_mol": 0.0}
{"isomer": "O=Cc1cccc(O[C@@H]2CCC[C@@H]3CNC[C@H]3CC2)c1", "enthalpy_above_the_lowest_of_these_kcal_per_mol": 30.3}
{"isomer": "O=C(C/C=C\\c1ccncc1)[C@@H]1CCC[C@H](CO)CC1", "enthalpy_above_the_lowest_of_these_kcal_per_mol": 31.7}
{"isomer": "Cc1cccc(NC(=O)[C@@H]2OCCC[C@@H]3CCC[C@@H]32)c1", "enthalpy_above_the_lowest_of_these_kcal_per_mol": 3.1}
{"isomer": "CCCCc1ccc2c([C@@H](O)OC)c(CN)ccc2c1", "enthalpy_above_the_lowest_of_these_kcal_per_mol": 16.0}

C10H14FN3OS2 (±0.3 kcal/mol)

{"isomer": "CC(C)(C)[C@@H]1[C@@H](F)[C@]1(S)NC(=O)c1cnsn1", "enthalpy_above_the_lowest_of_these_kcal_per_mol": 0.5}
{"isomer": "CC(C)(C)[C@@H]1[C@H](F)[C@]1(S)NC(=O)c1cnsn1", "enthalpy_above_the_lowest_of_these_kcal_per_mol": 1.6}
{"isomer": "CC(C)(C)[C@@H]1[C@@H](F)[C@@]1(S)NC(=O)c1cnsn1", "enthalpy_above_the_lowest_of_these_kcal_per_mol": 0.0}
{"isomer": "CC(C)(C)[C@@H]1[C@H](F)[C@@]1(S)NC(=O)c1cnsn1", "enthalpy_above_the_lowest_of_these_kcal_per_mol": 3.0}

C14H14BCl (±0.7 kcal/mol)

{"isomer": "Cc1ccc(CBc2ccc(Cl)cc2)cc1", "enthalpy_above_the_lowest_of_these_kcal_per_mol": 0.4}
{"isomer": "Clc1ccc(BCCc2ccccc2)cc1", "enthalpy_above_the_lowest_of_these_kcal_per_mol": 3.4}
{"isomer": "Cc1ccc(BCc2ccc(Cl)cc2)cc1", "enthalpy_above_the_lowest_of_these_kcal_per_mol": 0.0}

C15H17BrN4O3 (±0.3 kcal/mol)

{"isomer": "O=C(Nc1cnc([C@@H](O)[C@H]2CCC[C@@H]2CBr)nc1)c1cnoc1", "enthalpy_above_the_lowest_of_these_kcal_per_mol": 0.0}
{"isomer": "O=C(Nc1cnc([C@@H](O)[C@@H]2CCC[C@@H]2CBr)nc1)c1cnoc1", "enthalpy_above_the_lowest_of_these_kcal_per_mol": 0.8}
{"isomer": "O=C(Nc1cnc([C@@H](O)[C@H]2CCC[C@H]2CBr)nc1)c1cnoc1", "enthalpy_above_the_lowest_of_these_kcal_per_mol": 3.0}
{"isomer": "O=C(Nc1cnc([C@@H](O)[C@@H]2CCC[C@H]2CBr)nc1)c1cnoc1", "enthalpy_above_the_lowest_of_these_kcal_per_mol": 0.3}

C10H16OS2 (±0.2 kcal/mol)

{"isomer": "C1C[C@@H]2COC[C@H]3SCSC[C@@]23C1", "enthalpy_above_the_lowest_of_these_kcal_per_mol": 2.3}
{"isomer": "C1C[C@@H]2COC[C@@H]3SCSC[C@@]23C1", "enthalpy_above_the_lowest_of_these_kcal_per_mol": 0.0}
{"isomer": "C1C[C@@H]2COC[C@H]3SCSC[C@]23C1", "enthalpy_above_the_lowest_of_these_kcal_per_mol": 17.7}
{"isomer": "C1C[C@@H]2COC[C@@H]3SCSC[C@]23C1", "enthalpy_above_the_lowest_of_these_kcal_per_mol": 3.5}

C9H15NO2 (±0.2 kcal/mol)

{"isomer": "C=C[C@@H]1CCC[C@H](NC(C)=O)O1", "enthalpy_above_the_lowest_of_these_kcal_per_mol": 0.0}
{"isomer": "C=C[C@@H]1CCC[C@@H](NC(C)=O)O1", "enthalpy_above_the_lowest_of_these_kcal_per_mol": 1.4}